## Conformers of C[C@@H](CBr)c1ccnc(OC(=O)[C@H]2CCCN2)c1 (computed, gas phase, atoms numbered as in the SMILES, hydrogens last, ±0.4 kJ/mol)

{"conformer": "1", "shape": "C1-C2-C3-Br4 -64°; C1-C2-C5-C6 -57°; N8-C9-O10-C11 99°; C9-O10-C11-O12 5°; O10-C11-C13-C14 76°; hydrogen bond N17-H···O12 2.21 Å", "delta_e_kj_per_mol": 0.00}
{"conformer": "2", "shape": "C1-C2-C3-Br4 -172°; C1-C2-C5-C6 128°; N8-C9-O10-C11 117°; C9-O10-C11-O12 4°; O10-C11-C13-C14 73°; hydrogen bond N17-H···O12 2.21 Å", "delta_e_kj_per_mol": 0.28}
{"conformer": "3", "shape": "C1-C2-C3-Br4 64°; C1-C2-C5-C6 -25°; N8-C9-O10-C11 122°; C9-O10-C11-O12 2°; O10-C11-C13-C14 74°; hydrogen bond N17-H···O12 2.20 Å", "delta_e_kj_per_mol": 1.62}
{"conformer": "4", "shape": "C1-C2-C3-Br4 -63°; C1-C2-C5-C6 -54°; N8-C9-O10-C11 -116°; C9-O10-C11-O12 0°; O10-C11-C13-C14 74°; hydrogen bond N17-H···O12 2.21 Å", "delta_e_kj_per_mol": 1.70}
{"conformer": "5", "shape": "C1-C2-C3-Br4 64°; C1-C2-C5-C6 156°; N8-C9-O10-C11 -120°; C9-O10-C11-O12 2°; O10-C11-C13-C14 68°", "delta_e_kj_per_mol": 1.92}